## Bond dissociation enthalpies, calculated (isolated molecules, 298.15 K, ±0.4 kcal/mol)

### CC1OC1CC#N

bond: radicals formed | bond dissociation enthalpy (kcal/mol)
- C-C: CC1[CH]O1 + [CH2]C#N | 88.4
- C-H: CC1OC1[CH]C#N + [H] | 91.4
- C-C: [CH3] + N#CCC1[CH]O1 | 97.7
- C-H: [CH2]C1OC1CC#N + [H] | 100.0
- C-H: C[C]1OC1CC#N + [H] | 102.8
- C-H: CC1O[C]1CC#N + [H] | 103.8
- C-C: [CH2]C1OC1C + [C]#N | 117.4

### Oc1cc(Cl)[nH]n1

- O-H: [O]c1cc(Cl)[nH]n1 + [H] | 88.4
- N-H: OC1=N[N]C(Cl)=C1 + [H] | 96.2
- C-Cl: Oc1c[c][nH]n1 + [Cl] | 100.5
- C-O: [OH] + Clc1c[c]n[nH]1 | 117.5
- C-H: Oc1[c]c(Cl)[nH]n1 + [H] | 123.0

### CC(=O)OC(Br)CO

- C-Br: CC(=O)O[CH]CO + [Br] | 69.8
- C-O: CC([O])=O + OC[CH]Br | 88.5
- C-C: CC(=O)O[CH]Br + [CH2]O | 89.2
- C-H: CC(=O)OC(Br)[CH]O + [H] | 92.5
- C-O: [CH2]C(Br)OC(C)=O + [OH] | 93.4
- C-O: C[C]=O + [O]C(Br)CO | 95.9
- C-C: [CH3] + O=[C]OC(Br)CO | 96.0
- C-H: [CH2]C(=O)OC(Br)CO + [H] | 98.5
- C-H: CC(=O)O[C](Br)CO + [H] | 99.8
- O-H: CC(=O)OC(Br)C[O] + [H] | 106.7

### N#CCC=NCC#N

- C-N: [N]=CCC#N + [CH2]C#N | 66.0
- C-C: [CH2]C#N + [CH]=NCC#N | 82.3
- C-H: N#C[CH]N=CCC#N + [H] | 83.3
- C-H: N#C[CH]C=NCC#N + [H] | 85.4
- C-H: N#CC[C]=NCC#N + [H] | 99.8
- C-C: [CH2]N=CCC#N + [C]#N | 104.5
- C-C: [C]#N + [CH2]C=NCC#N | 107.1